Calculated geometry (isolated molecules, Å, at the energy minimum)

22
C9H10N2O
H 1.78 -1.83 -0.11
H 2.03 1.23 -0.03
C -0.19 1.77 -2.54
H 1.38 2.95 -1.68
H -2.59 -0.80 1.87
C -0.75 -1.01 2.71
C -0.50 -0.41 -1.56
H -1.69 0.36 -3.17
C 0.69 -0.57 2.56
C 0.96 -1.25 0.31
C 0.55 -0.18 -0.67
C 0.85 2.01 -1.65
H -1.33 0.02 1.00
H 0.12 -1.93 0.47
N 1.46 -0.67 1.56
N -1.62 -0.55 1.78
C 1.22 1.04 -0.72
H -0.48 2.52 -3.26
H -1.03 -1.36 -1.52
H 1.10 -0.17 3.48
O -1.08 -1.71 3.65
C -0.87 0.55 -2.49
SMILES: NC(=O)/C=N\Cc1ccccc1

33
C11H17N3O2
H 3.30 -1.90 -1.45
H -0.99 -2.34 -0.24
C -2.58 -1.16 0.85
O 1.39 -2.18 -0.89
H -5.01 -2.59 -0.30
O 0.87 0.49 -1.57
H -1.55 0.51 -1.05
C -2.02 -2.13 -0.01
C 0.40 0.64 -0.22
H -1.31 1.94 1.65
H -2.78 1.61 0.77
C -1.78 1.23 0.97
N -3.91 -1.27 0.80
H 1.30 2.55 0.13
C 2.28 -1.49 -1.30
H 0.39 -0.35 0.25
H -2.51 0.02 2.60
C -1.92 -0.12 1.69
H 0.97 1.63 1.59
H 3.27 1.78 -1.40
N -4.10 -2.26 -0.06
H 4.18 0.34 -0.97
C 2.75 1.00 0.53
H -0.98 2.15 -0.80
H 3.44 1.67 1.05
C 1.33 1.55 0.57
C 2.17 -0.02 -1.68
C 3.19 0.81 -0.91
C -1.02 1.16 -0.35
H 2.78 0.04 1.06
H 2.41 0.01 -2.75
H -0.94 -0.48 2.01
N -3.01 -2.82 -0.58
SMILES: O=C[C@@H]1CCC[C@@H](CCCc2cn[nH]n2)O1

33
C11H17N3O2
H 0.82 -0.74 2.33
H -0.47 -0.04 -0.58
H 0.29 -2.01 -1.61
H 1.90 -1.61 -3.42
O 1.33 -0.95 -0.18
H 1.60 1.30 1.22
H -1.30 -1.19 1.17
H -0.06 1.83 0.94
C 1.12 1.11 -1.43
C 0.12 0.08 2.19
H 2.12 1.44 -1.15
C -2.32 0.54 1.80
N -3.75 2.24 2.06
C -2.89 1.45 2.70
O 2.35 -3.82 -1.88
H 0.50 2.00 -1.54
H -2.72 1.57 3.76
H -4.24 2.19 0.08
C 0.56 0.24 -0.32
H 2.35 -3.13 0.01
H 0.14 0.68 3.10
H 2.98 -0.77 -2.31
C 1.93 -0.98 -2.54
N -3.68 1.80 0.82
H 0.16 0.11 -3.08
H -1.54 -1.09 2.90
C 1.32 -1.73 -1.36
C -1.29 -0.51 2.01
C 2.07 -3.00 -1.05
C 0.58 0.95 1.03
H 1.66 0.93 -3.52
C 1.18 0.33 -2.74
N -2.85 0.79 0.59
SMILES: O=C[C@@H]1CCC[C@H](CCCc2cn[nH]n2)O1

18
C5H8O5
C 0.93 -0.62 0.56
H 0.66 0.51 -1.76
H 2.88 -1.00 -0.19
H 0.18 -2.06 -0.82
H -3.54 0.39 -0.76
H 2.42 0.69 -0.15
O 2.99 -0.11 1.66
O -0.59 1.47 -0.37
H -3.10 1.96 -0.04
O 0.41 -0.70 1.65
O -1.23 -0.67 -0.54
C -2.91 0.90 -0.03
C -1.47 0.64 -0.32
C 2.38 -0.24 0.41
H 2.29 -0.21 2.31
C 0.15 -0.98 -0.71
H -3.14 0.49 0.95
O 0.69 -0.45 -1.86
SMILES: CC(=O)O[C@@H](O)C(=O)CO

18
C6H10NP
N -2.10 -2.90 0.65
C 0.17 -0.19 0.91
C 0.36 1.77 -1.10
H -1.89 -1.24 -1.38
H 0.97 1.53 1.92
H -0.20 -1.03 -1.88
H 1.77 0.01 2.33
C -1.13 -0.51 -1.63
C -0.10 -1.43 1.38
H 1.21 1.20 -1.49
C 1.31 0.57 1.52
H -1.46 0.05 -2.50
H 0.52 -1.87 2.15
H 0.73 2.54 -0.41
P -0.89 0.70 -0.28
C -1.20 -2.23 0.95
H 2.07 0.79 0.78
H -0.13 2.27 -1.92
SMILES: C/C(=C/C#N)P(C)C